Calculated positions (Å), a relaxed molecule. Atoms in the order of the SMILES, hydrogens last

OCC[C@H]1CCC=C[C@@H]1[SiH3]:

26
OCC[C@H]1CCC=C[C@@H]1[SiH3]
O 0.247 1.533 -2.808
C 1.289 1.663 -1.852
C 0.799 1.476 -0.427
C 0.203 0.098 -0.146
C 1.290 -0.973 -0.067
C 0.688 -2.358 0.120
C -0.279 -2.364 1.265
C -0.824 -1.246 1.753
C -0.633 0.118 1.148
Si -2.348 0.833 0.840
H -0.399 2.223 -2.643
H 2.020 0.902 -2.117
H 1.780 2.636 -1.950
H 1.633 1.652 0.261
H 0.058 2.254 -0.216
H -0.452 -0.165 -0.986
H 1.942 -0.746 0.782
H 1.906 -0.953 -0.966
H 1.476 -3.090 0.303
H 0.187 -2.674 -0.800
H -0.515 -3.312 1.731
H -1.475 -1.314 2.619
H -0.140 0.765 1.887
H -2.287 2.203 0.285
H -3.111 0.878 2.106
H -3.058 -0.033 -0.123

Bonds of each atom but hydrogen, with their lengths:
O1: C2 1.420, H11 0.960
C2: O1 1.420, C3 1.518, H12 1.088, H13 1.094
C3: C2 1.518, C4 1.527, H14 1.095, H15 1.095
C4: C3 1.527, C5 1.528, C9 1.541, H16 1.097
C5: C4 1.528, C6 1.522, H17 1.094, H18 1.090
C6: C5 1.522, C7 1.499, H19 1.091, H20 1.094
C7: C6 1.499, C8 1.336, H21 1.082
C8: C7 1.336, C9 1.504, H22 1.086
C9: C4 1.541, C8 1.504, Si10 1.883, H23 1.099
Si10: C9 1.883, H24 1.479, H25 1.479, H26 1.477